Conformers of CS[C@H]1CC[C@H]2SC[C@@H]3C[C@H](C)CCC[C@H]3[C@@H]2N1, computed (isolated molecules, atoms numbered as in the SMILES, hydrogens last, ±0.1 kcal/mol)

conformer: shape, energy above the lowest (kcal/mol)
1: C1-S2-C3-C4 -177°; S2 on C3 axial; S7 on C6 equatorial; C16 on C17 equatorial; C5 on C6 equatorial; C10 on C9 equatorial; C15 on C16 equatorial; N18 on C17 equatorial, 0.00
2: C1-S2-C3-C4 173°; S2 on C3 axial; S7 on C6 equatorial; C16 on C17 equatorial; C5 on C6 equatorial; C10 on C9 equatorial; C15 on C16 equatorial; N18 on C17 equatorial, 0.21
3: C1-S2-C3-C4 73°; S2 on C3 axial; S7 on C6 equatorial; C16 on C17 equatorial; C5 on C6 equatorial; C10 on C9 equatorial; C15 on C16 equatorial; N18 on C17 equatorial, 1.11
4: C1-S2-C3-C4 74°; S2 on C3 axial; S7 on C6 equatorial; C16 on C17 equatorial; C5 on C6 equatorial; C10 on C9 equatorial; C15 on C16 equatorial; N18 on C17 equatorial, 1.29
5: C1-S2-C3-C4 -32°; S2 on C3 axial; S7 on C6 equatorial; C16 on C17 equatorial; C5 on C6 equatorial; C10 on C9 equatorial; C15 on C16 equatorial; N18 on C17 equatorial, 3.73